## Calculated conformers (gas phase, atoms numbered as in the SMILES, hydrogens last, machine-learned potential, ±0.1 kcal/mol)

### COC(=O)/C=C/[C@@H](O)CO

{"conformer": "1", "shape": "C1-O2-C3-O4 0°; O2-C3-C5-C6 -176°; C5-C6-C7-O8 -5°; C6-C7-O8-H17 86°; C6-C7-C9-O10 -70°; hydrogen bond O8-H···O10 2.23 Å", "energy_above_the_lowest_kcal_per_mol": 0.00}
{"conformer": "2", "shape": "C1-O2-C3-O4 0°; O2-C3-C5-C6 -179°; C5-C6-C7-O8 -1°; C6-C7-O8-H17 169°; C6-C7-C9-O10 180°; hydrogen bond O8-H···O10 2.23 Å", "energy_above_the_lowest_kcal_per_mol": 0.06}
{"conformer": "3", "shape": "C1-O2-C3-O4 0°; O2-C3-C5-C6 180°; C5-C6-C7-O8 126°; C6-C7-O8-H17 -65°; C6-C7-C9-O10 -179°", "energy_above_the_lowest_kcal_per_mol": 0.63}
{"conformer": "4", "shape": "C1-O2-C3-O4 0°; O2-C3-C5-C6 1°; C5-C6-C7-O8 -8°; C6-C7-O8-H17 -71°; C6-C7-C9-O10 176°", "energy_above_the_lowest_kcal_per_mol": 0.82}
{"conformer": "5", "shape": "C1-O2-C3-O4 0°; O2-C3-C5-C6 0°; C5-C6-C7-O8 -2°; C6-C7-O8-H17 170°; C6-C7-C9-O10 179°; hydrogen bond O8-H···O10 2.24 Å", "energy_above_the_lowest_kcal_per_mol": 0.91}

### COC(=O)/C=C\[C@@H](O)CO

{"conformer": "1", "shape": "C1-O2-C3-O4 0°; O2-C3-C5-C6 169°; C5-C6-C7-O8 66°; C6-C7-O8-H17 -68°; C6-C7-C9-O10 -62°; hydrogen bond O8-H···O4 1.92 Å", "energy_above_the_lowest_kcal_per_mol": 0.00}
{"conformer": "2", "shape": "C1-O2-C3-O4 0°; O2-C3-C5-C6 168°; C5-C6-C7-O8 66°; C6-C7-O8-H17 -72°; C6-C7-C9-O10 180°; hydrogen bond O8-H···O4 1.93 Å; hydrogen bond O10-H···O8 2.23 Å", "energy_above_the_lowest_kcal_per_mol": 0.29}
{"conformer": "3", "shape": "C1-O2-C3-O4 1°; O2-C3-C5-C6 178°; C5-C6-C7-O8 -39°; C6-C7-O8-H17 53°; C6-C7-C9-O10 176°; hydrogen bond O8-H···O4 1.77 Å; hydrogen bond O10-H···O8 2.25 Å", "energy_above_the_lowest_kcal_per_mol": 0.88}
{"conformer": "4", "shape": "C1-O2-C3-O4 0°; O2-C3-C5-C6 -170°; C5-C6-C7-O8 157°; C6-C7-O8-H17 167°; C6-C7-C9-O10 -173°; hydrogen bond O8-H···O10 2.19 Å", "energy_above_the_lowest_kcal_per_mol": 2.12}
{"conformer": "5", "shape": "C1-O2-C3-O4 0°; O2-C3-C5-C6 -164°; C5-C6-C7-O8 149°; C6-C7-O8-H17 -178°; C6-C7-C9-O10 61°; hydrogen bond O10-H···O4 1.95 Å", "energy_above_the_lowest_kcal_per_mol": 2.55}

### N[C@@](O)(CF)Cc1ccncc1

{"conformer": "1", "shape": "H13-N1-C2-O3 52°; N1-C2-O3-H15 65°; N1-C2-C4-F5 -65°; N1-C2-C6-C7 56°; C2-C6-C7-C8 80°", "energy_above_the_lowest_kcal_per_mol": 0.00}
{"conformer": "2", "shape": "H13-N1-C2-O3 -159°; N1-C2-O3-H15 28°; N1-C2-C4-F5 61°; N1-C2-C6-C7 49°; C2-C6-C7-C8 76°", "energy_above_the_lowest_kcal_per_mol": 0.28}
{"conformer": "3", "shape": "H13-N1-C2-O3 -67°; N1-C2-O3-H15 71°; N1-C2-C4-F5 -63°; N1-C2-C6-C7 -173°; C2-C6-C7-C8 107°", "energy_above_the_lowest_kcal_per_mol": 0.65}
{"conformer": "4", "shape": "H13-N1-C2-O3 -176°; N1-C2-O3-H15 -53°; N1-C2-C4-F5 60°; N1-C2-C6-C7 64°; C2-C6-C7-C8 87°", "energy_above_the_lowest_kcal_per_mol": 1.52}
{"conformer": "5", "shape": "H13-N1-C2-O3 70°; N1-C2-O3-H15 165°; N1-C2-C4-F5 -166°; N1-C2-C6-C7 179°; C2-C6-C7-C8 99°", "energy_above_the_lowest_kcal_per_mol": 1.60}